# Geometry and vibrations (computed, gas phase, Å, at the energy minimum)

## c1ccc(SC[C@H]2CCCNC2)cc1, C12H17NS

31
c1ccc(SC[C@H]2CCCNC2)cc1
S 0.84 2.28 0.91
H -1.77 2.85 -3.21
C 1.69 -1.53 -0.55
H -4.01 2.13 0.37
H 0.33 2.75 -1.91
H 2.73 -1.59 -0.19
H 1.91 -3.37 1.52
H -0.05 -0.35 -0.16
C -0.62 2.59 -1.42
C -0.65 2.34 -0.05
N 0.23 -2.22 1.89
C 0.96 -0.46 0.25
H 0.38 -4.19 1.23
H 2.65 0.83 0.61
C 0.83 -0.91 1.71
H 0.26 -0.18 2.28
C -1.88 2.17 0.59
C 1.03 -2.89 -0.38
H 1.84 -0.94 2.15
C -3.03 2.49 -1.50
C 1.67 0.87 0.12
H -0.74 -2.18 1.62
H -1.90 1.97 1.65
H 1.74 -1.25 -1.60
C 0.91 -3.24 1.10
H 1.59 -3.66 -0.91
H -3.95 2.55 -2.07
C -1.80 2.65 -2.15
C -3.06 2.25 -0.14
H 1.85 1.11 -0.93
H 0.03 -2.86 -0.83

Harmonic vibrations (cm^-1): 16, 21, 40, 107, 136, 174, 237, 254, 292, 323, 350, 407, 412, 427, 446, 465, 503, 575, 624, 704, 710, 751, 757, 763, 806, 842, 858, 871, 893, 931, 942, 975, 989, 995, 1006, 1016, 1045, 1051, 1090, 1099, 1118, 1122, 1140, 1152, 1170, 1173, 1196, 1220, 1239, 1278, 1305, 1309, 1337, 1338, 1345, 1349, 1382, 1382, 1391, 1407, 1462, 1473, 1481, 1488, 1490, 1500, 1504, 1514, 1622, 1632, 2997, 3002, 3013, 3018, 3023, 3036, 3061, 3073, 3088, 3089, 3098, 3179, 3184, 3193, 3200, 3209, 3508
Zero-point energy: 7.339 eV
Entropy at 298.15 K (vibrations below 60 cm^-1 counted as 60): 474.6 J/(mol K)
Rotational constants (GHz): 1.022, 0.344, 0.322

## N[C@H](C(=O)NCc1ccc(F)cc1)C(F)F, C10H11F3N2O

27
N[C@H](C(=O)NCc1ccc(F)cc1)C(F)F
H -0.72 0.44 -1.68
C 1.00 2.41 2.89
H -0.04 4.23 2.51
C -1.73 0.51 0.22
H 1.92 0.49 3.15
F 1.50 -3.51 -2.91
H 1.42 -0.51 -2.54
C 0.02 3.17 2.30
F 2.01 -2.34 -1.14
C 0.97 -2.94 -1.79
N 0.53 -0.79 -2.95
C -0.86 2.55 1.43
H 0.31 -0.62 1.59
H -1.64 3.13 0.95
C 0.24 0.44 1.79
H -0.79 -2.39 -2.81
N -1.07 -0.11 -0.91
H -2.27 -0.29 0.73
C -0.77 -1.42 -0.93
F 1.87 3.00 3.73
C -0.04 -1.89 -2.19
H -2.46 1.23 -0.15
H 0.57 -3.72 -1.15
C 1.13 1.05 2.65
H 0.73 -1.08 -3.90
O -1.06 -2.22 -0.05
C -0.77 1.18 1.16

Harmonic vibrations (cm^-1): 15, 24, 32, 63, 86, 127, 151, 225, 241, 249, 284, 289, 330, 349, 410, 422, 434, 486, 503, 535, 555, 608, 645, 665, 714, 743, 774, 798, 833, 847, 864, 876, 890, 956, 961, 987, 1032, 1037, 1074, 1113, 1118, 1139, 1165, 1179, 1231, 1236, 1254, 1265, 1283, 1307, 1323, 1345, 1391, 1394, 1404, 1422, 1452, 1484, 1553, 1571, 1645, 1660, 1671, 1737, 3066, 3078, 3121, 3159, 3178, 3186, 3216, 3216, 3506, 3596, 3598
Zero-point energy: 5.665 eV
Entropy at 298.15 K (vibrations below 60 cm^-1 counted as 60): 513.1 J/(mol K)
Rotational constants (GHz): 1.041, 0.234, 0.213

## C#CCOOC, C4H6O2

12
C#CCOOC
O 0.70 0.28 1.22
H 1.10 2.25 0.74
H -2.81 -0.64 -1.59
C -0.70 -1.04 -0.88
H -0.20 1.91 1.92
H 1.27 -1.69 -1.25
O 1.36 -0.14 -0.01
C -1.82 -0.83 -1.25
C 0.26 1.60 0.98
H 0.67 -2.04 0.38
H -0.48 1.63 0.17
C 0.67 -1.30 -0.43

Harmonic vibrations (cm^-1): 86, 110, 194, 229, 319, 369, 451, 604, 642, 681, 807, 937, 1017, 1050, 1083, 1185, 1219, 1300, 1383, 1455, 1473, 1478, 1519, 2177, 3037, 3057, 3111, 3121, 3141, 3463
Zero-point energy: 2.523 eV
Entropy at 298.15 K (vibrations below 60 cm^-1 counted as 60): 343.8 J/(mol K)
Rotational constants (GHz): 6.043, 2.657, 2.011

## CN(C)COC(=O)c1cccc(S)c1, C10H13NO2S

27
CN(C)COC(=O)c1cccc(S)c1
H 1.73 1.26 2.51
C -2.30 0.97 -0.37
H -2.39 1.81 0.31
C -1.01 2.35 -1.84
H -1.05 2.79 -2.84
S 2.03 -4.04 0.62
H -1.12 -0.26 -2.57
H -2.07 0.76 -3.67
H -1.09 3.14 -1.10
H 0.07 -1.88 0.15
C -2.04 0.34 -2.67
H -0.03 1.87 -1.73
C 2.83 -0.60 2.52
H -2.89 -0.32 -2.54
C 0.85 -1.54 0.81
C 1.79 0.25 2.15
N -2.11 1.41 -1.69
H 3.61 -0.24 3.19
C 2.89 -1.90 2.05
C -0.29 0.70 0.91
H -3.17 0.32 -0.32
H 0.91 -4.04 -0.11
O -0.34 1.86 1.27
C 1.89 -2.37 1.19
C 0.80 -0.23 1.29
H 3.70 -2.55 2.34
O -1.21 0.12 0.13

Harmonic vibrations (cm^-1): 24, 40, 70, 89, 108, 131, 149, 195, 229, 241, 255, 264, 320, 344, 392, 404, 426, 467, 488, 506, 616, 669, 689, 746, 760, 826, 850, 864, 880, 909, 938, 940, 1002, 1015, 1058, 1078, 1091, 1107, 1118, 1126, 1152, 1186, 1192, 1261, 1282, 1318, 1338, 1359, 1381, 1416, 1448, 1455, 1469, 1486, 1500, 1509, 1513, 1514, 1531, 1626, 1639, 1770, 2719, 2979, 2986, 3082, 3087, 3102, 3126, 3143, 3174, 3183, 3201, 3208, 3219
Zero-point energy: 5.888 eV
Entropy at 298.15 K (vibrations below 60 cm^-1 counted as 60): 503.8 J/(mol K)
Rotational constants (GHz): 1.034, 0.322, 0.263

## CS(=O)(=O)c1cccc(NC(=O)CN)c1, C9H12N2O3S

27
CS(=O)(=O)c1cccc(NC(=O)CN)c1
C 2.48 1.01 0.33
S 2.43 0.55 -2.37
C -0.06 -0.13 0.72
H -0.02 -0.50 -1.41
O -1.81 -0.45 3.06
C 0.50 -0.08 -0.56
H 2.39 2.27 -3.93
H -4.17 -0.81 1.72
C 1.75 0.49 -0.74
C -3.41 -1.58 1.69
N -1.31 -0.74 0.84
H -4.39 -2.28 0.04
C 1.99 2.17 -2.92
H 0.21 0.37 2.78
C -2.08 -0.87 1.95
C 0.65 0.40 1.80
H 0.91 2.27 -2.93
N -3.45 -2.25 0.40
H 3.46 1.42 0.16
H 2.44 2.91 -2.26
H 2.45 1.36 2.44
C 1.91 0.96 1.59
O 3.86 0.50 -2.27
H -3.57 -2.23 2.55
H -1.73 -1.15 0.02
O 1.72 -0.39 -3.18
H -3.13 -3.21 0.47

Harmonic vibrations (cm^-1): 29, 32, 71, 90, 104, 112, 175, 215, 223, 237, 263, 266, 286, 320, 358, 433, 448, 485, 498, 530, 544, 584, 608, 666, 698, 731, 749, 783, 816, 865, 893, 907, 941, 943, 975, 975, 999, 1010, 1015, 1097, 1104, 1124, 1178, 1185, 1188, 1249, 1267, 1332, 1334, 1345, 1351, 1378, 1393, 1445, 1459, 1463, 1483, 1520, 1577, 1633, 1649, 1669, 1759, 3056, 3060, 3107, 3166, 3176, 3187, 3196, 3214, 3249, 3528, 3536, 3618
Zero-point energy: 5.775 eV
Entropy at 298.15 K (vibrations below 60 cm^-1 counted as 60): 511.0 J/(mol K)
Rotational constants (GHz): 1.125, 0.261, 0.223

## NC(=O)C(=O)CCC(=O)c1ccccc1, C11H11NO3

26
NC(=O)C(=O)CCC(=O)c1ccccc1
H 2.27 -1.28 0.74
H -4.29 3.55 1.39
C -0.13 -0.47 1.29
C 3.29 -1.59 -2.47
O -0.87 2.23 1.34
C 3.34 -1.63 -1.08
C -0.15 -0.41 -0.23
N -3.37 3.16 1.38
C 1.02 -0.79 -2.38
C -1.73 1.42 1.59
H 0.12 -0.45 -2.86
H -1.46 -0.16 2.96
O -1.15 -0.03 -0.81
H -2.29 -0.62 1.49
C 2.23 -1.25 -0.34
H 0.11 -1.49 1.59
H -2.58 3.70 1.10
O -4.07 1.08 2.03
C -3.20 1.86 1.69
H 0.68 0.17 1.64
H 4.24 -1.95 -0.58
C 2.13 -1.17 -3.12
H 4.15 -1.89 -3.05
H 2.10 -1.14 -4.20
C -1.45 -0.03 1.87
C 1.06 -0.82 -0.98

Harmonic vibrations (cm^-1): 12, 30, 37, 59, 106, 142, 151, 210, 249, 290, 319, 355, 389, 407, 413, 423, 479, 528, 565, 596, 624, 635, 662, 702, 710, 746, 776, 786, 864, 941, 957, 977, 999, 1009, 1017, 1019, 1048, 1053, 1091, 1104, 1119, 1175, 1193, 1198, 1236, 1269, 1332, 1351, 1367, 1395, 1428, 1450, 1459, 1484, 1530, 1602, 1631, 1650, 1740, 1764, 1783, 3049, 3056, 3097, 3132, 3185, 3194, 3202, 3210, 3214, 3604, 3748
Zero-point energy: 5.538 eV
Entropy at 298.15 K (vibrations below 60 cm^-1 counted as 60): 496.0 J/(mol K)
Rotational constants (GHz): 1.825, 0.255, 0.246